Distorted molecules: calculated positions (Å) and forces (kJ/mol/Å, ±0.9); atoms in the order of the SMILES, hydrogens last

## C=C(C)C(=O)/C=C\[C@@H](O)C(C)C

Energy above the relaxed shape: 353.4 kJ/mol

atom x y z Fx Fy Fz
C1 -2.400 1.167 2.635 102.9 53.7 -50.2
C2 -2.270 1.773 1.492 24.2 -0.8 -451.8
C3 -3.357 2.469 0.671 -212.7 -597.6 133.2
C4 -1.050 1.431 0.535 -27.0 181.7 107.1
O5 -1.142 1.722 -0.653 16.5 -59.1 47.4
C6 0.240 0.996 1.178 -475.2 167.2 -101.6
C7 1.051 0.249 0.563 663.3 -353.2 -34.9
C8 1.089 -0.188 -0.912 -257.7 -585.9 460.6
O9 1.434 0.770 -1.702 61.5 336.8 -270.6
C10 2.009 -1.523 -0.977 -82.2 279.9 -170.2
C11 1.624 -2.584 0.024 -66.5 -465.1 -628.5
C12 2.026 -1.937 -2.527 -378.5 -34.2 280.3
H13 -3.184 1.258 3.258 -275.4 35.4 169.9
H14 -1.572 0.741 3.047 194.0 -151.4 94.9
H15 -3.008 3.270 0.227 140.5 401.7 -198.0
H16 -3.697 1.729 -0.180 82.8 132.1 144.3
H17 -4.267 2.593 1.258 20.7 47.5 9.2
H18 0.269 1.234 2.159 56.2 58.8 284.0
H19 2.035 -0.126 1.230 -240.1 100.5 -173.3
H20 -0.001 -0.588 -1.027 126.5 50.9 -52.9
H21 0.723 1.430 -1.587 43.4 -1.6 -41.1
H22 2.967 -1.137 -0.676 79.5 7.2 -11.1
H23 2.437 -3.511 -0.226 -219.4 215.1 91.4
H24 1.679 -2.366 0.996 9.0 97.7 345.8
H25 0.535 -3.040 -0.306 247.0 101.2 109.8
H26 0.825 -2.204 -2.703 318.5 -12.2 6.5
H27 2.179 -1.108 -3.169 51.7 77.9 -33.2
H28 2.767 -2.699 -2.614 -2.8 -84.2 -67.0

## O[C@@H](/C=C/Cc1ccccc1)C1CC1

Energy above the relaxed shape: 207.1 kJ/mol

atom x y z Fx Fy Fz
O1 0.959 -2.533 -1.997 94.9 156.3 333.9
C2 -0.032 -1.629 -1.428 -96.7 -23.3 -231.7
C3 0.424 -0.772 -0.304 488.1 -271.5 -140.6
C4 1.762 -0.825 0.064 -677.2 391.5 267.8
C5 2.219 0.010 1.231 -99.7 -101.9 17.1
C6 1.207 0.860 1.932 -78.5 -146.3 44.0
C7 0.443 0.333 2.971 -6.6 202.4 -128.5
C8 -0.587 1.171 3.497 41.0 -657.0 338.7
C9 -0.915 2.350 3.123 300.9 344.6 -422.3
C10 -0.059 2.870 2.035 -419.2 129.9 278.1
C11 0.866 2.137 1.471 163.1 -172.5 -16.8
C12 -0.605 -0.780 -2.571 -207.6 -151.9 5.9
C13 -1.615 -1.463 -3.549 164.1 393.9 -81.9
C14 -2.120 -0.436 -2.615 178.0 290.3 -62.4
H15 0.670 -2.847 -2.809 -107.1 -52.7 -200.5
H16 -0.890 -2.232 -1.138 -11.7 -25.6 51.8
H17 -0.300 -0.169 0.086 -149.3 154.0 121.4
H18 2.368 -1.462 -0.348 319.9 -321.8 -227.8
H19 2.729 -0.628 1.925 17.4 -46.1 60.4
H20 2.950 0.607 0.848 218.3 188.8 -87.6
H21 0.573 -0.674 3.278 8.7 -53.2 44.8
H22 -1.134 0.683 4.335 20.2 47.3 -53.2
H23 -1.595 2.924 3.615 -182.6 146.1 93.8
H24 -0.296 3.842 1.674 3.7 64.6 -32.8
H25 1.370 2.544 0.668 114.6 61.0 -151.9
H26 0.041 -0.075 -3.012 65.0 64.3 -40.2
H27 -1.545 -1.154 -4.596 -0.9 -28.3 40.6
H28 -1.972 -2.378 -3.382 -83.8 -350.4 60.2
H29 -2.666 -0.677 -1.759 -83.4 -65.2 98.4
H30 -2.306 0.636 -2.951 6.4 -167.4 21.2